# Proton affinities (computed, isolated molecules, 298.15 K, ±0.02 eV)

## OB(O)C1(N=Nc2ccccc2)CCO1

{"ion_formed": "OB(O)C1(N=Nc2ccccc2)CC[OH+]1", "atom": "O", "proton_affinity_ev": 8.875}

## COc1ccc2c(OC(C)=O)c[nH]c2c1

{"ion_formed": "COc1ccc2c(OC(C)=[OH+])c[nH]c2c1", "atom": "O", "proton_affinity_ev": 8.931}
{"ion_formed": "C[OH+]c1ccc2c(OC(C)=O)c[nH]c2c1", "atom": "O", "proton_affinity_ev": 8.372}
{"ion_formed": "COc1ccc2c([OH+]C(C)=O)c[nH]c2c1", "atom": "O", "proton_affinity_ev": 8.090}

## NCCC1CCC1

{"ion_formed": "[NH3+]CCC1CCC1", "atom": "N", "proton_affinity_ev": 9.650}

## COC(=O)CN(C=O)CC=O

{"ion_formed": "COC(=[OH+])CN(C=O)CC=O", "atom": "O", "proton_affinity_ev": 9.218}
{"ion_formed": "COC(=O)CN(C=[OH+])CC=O", "atom": "O", "proton_affinity_ev": 9.196}

## COC1CCN(OC(C)=O)C1

{"ion_formed": "COC1CC[NH+](OC(C)=O)C1", "atom": "N", "proton_affinity_ev": 9.844}
{"ion_formed": "COC1CCN(OC(C)=[OH+])C1", "atom": "O", "proton_affinity_ev": 9.264}
{"ion_formed": "C[OH+]C1CCN(OC(C)=O)C1", "atom": "O", "proton_affinity_ev": 8.970}

## O=C(O)C=C=CCC(F)(F)F

{"ion_formed": "OC(=[OH+])C=C=CCC(F)(F)F", "atom": "O", "proton_affinity_ev": 8.579}
{"ion_formed": "O=C([OH2+])C=C=CCC(F)(F)F", "atom": "O", "proton_affinity_ev": 7.723}

## COC(C)=NCc1ccc(C#N)cc1

{"ion_formed": "COC(C)=[NH+]Cc1ccc(C#N)cc1", "atom": "N", "proton_affinity_ev": 9.791}
{"ion_formed": "COC(C)=NCc1ccc(C#[NH+])cc1", "atom": "N", "proton_affinity_ev": 8.676}
{"ion_formed": "C[OH+]C(C)=NCc1ccc(C#N)cc1", "atom": "O", "proton_affinity_ev": 7.930}

## O=CC=CC=CF

{"ion_formed": "[OH+]=CC=CC=CF", "atom": "O", "proton_affinity_ev": 8.748}